# Proton affinities of CNc1nnc(OC)o1, computed (isolated molecules, 298.15 K, ±2 kJ/mol)

ion formed	atom	proton affinity (kJ/mol)
CNc1[nH+]nc(OC)o1	N	939
CNc1n[nH+]c(OC)o1	N	924
C[NH2+]c1nnc(OC)o1	N	830
CNc1nnc([OH+]C)o1	O	703